**Reaction thermochemistry, computed (gas phase, 298.15 K, from a machine-learned potential, ±3 kJ/mol)**

reaction,type,heat of reaction (kJ/mol),ΔG (kJ/mol)
NC(=O)c1cncnn1 + nitric acid (O[N+](=O)[O-]) → NC(=O)c1cnc([N+](=O)[O-])nn1 + water (O),nitration of the aromatic ring with nitric acid,-84,-79
NC(=O)c1cnncn1 + nitric acid (O[N+](=O)[O-]) → NC(=O)c1ncnnc1[N+](=O)[O-] + water (O),nitration of the aromatic ring with nitric acid,-75,-69